Geometry of CS[C@@H]1CC[C@H](C(=O)Oc2ccnc3cc(O)ncc23)C1, C15H16N2O3S, calculated (gas phase, Å, at the energy minimum)

Rotational constants (GHz): 0.484, 0.202, 0.159

37
CS[C@@H]1CC[C@H](C(=O)Oc2ccnc3cc(O)ncc23)C1 C15H16N2O3S
C -0.6427 -2.9546 -0.0478
S 1.0513 -2.5069 -0.4619
C 0.8996 -2.2803 -2.2551
C 2.2727 -1.8895 -2.8016
C 2.4093 -0.3956 -2.4715
C 0.9629 0.1410 -2.3833
C 0.7241 0.8801 -1.0879
O 1.5560 1.3964 -0.4012
O -0.6199 0.9814 -0.8213
C -0.9871 1.7736 0.2531
C -1.5735 2.9817 0.0202
C -2.0192 3.7291 1.1365
N -1.9236 3.3468 2.3872
C -1.3407 2.1329 2.6179
C -1.2243 1.6722 3.9390
C -0.6408 0.4449 4.1459
O -0.5226 -0.0316 5.4008
N -0.1577 -0.3491 3.1696
C -0.2535 0.0767 1.9280
C -0.8457 1.3068 1.5778
C 0.0438 -1.0725 -2.6264
H -0.6562 -3.1765 1.0170
H -0.9498 -3.8399 -0.6012
H -1.3332 -2.1357 -0.2408
H 0.5233 -3.2092 -2.6836
H 3.0806 -2.4892 -2.3856
H 2.2640 -2.0437 -3.8819
H 2.9911 0.1342 -3.2221
H 2.9057 -0.2486 -1.5150
H 0.7753 0.8955 -3.1507
H -1.6994 3.3537 -0.9852
H -2.4825 4.6937 0.9668
H -1.5870 2.2714 4.7590
H -0.0756 -0.8815 5.3220
H 0.1633 -0.5643 1.1615
H -0.8967 -1.0087 -2.0870
H -0.1913 -1.1344 -3.6910